Geometry (calculated, gas phase, Å, at the energy minimum):

42
C15H22N2O2S
H -1.279 2.963 0.474
H -1.413 0.748 -0.641
C 1.349 2.549 0.553
H 1.056 2.509 -0.500
H 0.871 -1.149 2.246
H 0.962 -4.989 -1.942
H 2.740 0.890 0.389
H -2.240 -1.268 -2.563
H -0.934 0.198 2.803
H 1.700 -2.634 -1.613
C -1.963 -3.401 -2.593
C -0.233 -1.831 -2.043
H -1.625 -1.690 0.499
H -1.484 -2.087 2.232
H -1.381 -5.468 -2.566
H 0.695 1.687 2.389
H 0.416 4.503 0.856
C 0.258 -4.179 -2.065
C 0.361 -1.120 1.285
H 3.463 2.467 0.097
H 1.644 4.082 2.054
C 2.734 1.931 0.704
C -1.553 -2.089 -2.410
O 1.677 -0.184 -1.521
N -2.113 1.225 1.380
C -1.175 -1.405 1.445
C 0.334 1.752 1.357
C -0.034 0.336 0.909
H 0.922 -1.692 0.555
O -0.262 0.590 -2.893
H 3.059 1.988 1.745
H -1.250 3.013 2.237
N -0.486 0.374 -0.487
H -2.984 -3.610 -2.879
C 0.678 -2.865 -1.875
H -2.850 1.407 2.046
C 1.378 4.009 0.997
C -1.262 0.109 1.760
S 0.277 -0.154 -1.800
C -1.059 -4.447 -2.418
H 2.123 4.565 0.429
C -1.118 2.365 1.370

Structure: CC(C)[C@H]1CN[C@H]2CC[C@@]21NS(=O)(=O)c1ccccc1

35
C11H23N
H -1.594 -0.713 -2.458
H -2.815 -1.455 -1.422
N 2.522 0.175 0.234
C 0.406 0.969 -0.511
C -0.513 -2.821 -1.093
H -0.613 -2.061 1.521
H -0.054 1.401 -1.403
H -1.408 -3.446 -1.080
H -1.348 1.189 0.689
H 1.364 -1.331 1.147
C -1.932 -0.815 -1.425
H -1.658 -0.655 1.330
C -0.833 -1.422 -0.554
C 0.294 1.287 2.052
H -1.029 3.539 1.312
H -2.229 -2.248 0.856
H 3.451 -0.023 -0.101
C -0.453 3.095 0.500
H 2.259 1.313 -1.562
C 1.657 -1.011 0.145
C -0.330 1.584 0.692
H 2.145 2.231 -0.059
H -0.951 3.336 -0.440
C 1.908 1.274 -0.524
H -2.232 0.171 -1.070
C 0.445 -0.569 -0.686
H 0.746 -0.692 -1.734
H 2.173 -1.851 -0.324
C -1.355 -1.594 0.875
H -0.290 1.767 2.839
H -0.150 -2.771 -2.121
H 1.314 1.665 2.105
H 0.526 3.575 0.492
H 0.247 -3.315 -0.487
H 0.330 0.221 2.266

Structure: CC(C)[C@H]1CNC[C@H]1C(C)(C)C

35
C11H23N
C -0.076 0.142 0.877
C -1.313 0.901 1.401
H 0.771 0.902 3.439
N -1.789 1.764 0.318
C 1.525 0.436 2.803
H -1.200 -3.140 -1.333
C 1.265 0.741 1.332
H -1.526 1.596 -1.766
H 1.221 -2.810 -1.656
C 1.156 -1.854 -1.134
C -0.218 -1.220 -1.352
H -1.190 2.579 0.272
H 2.499 0.816 3.115
H 1.947 -1.206 -1.517
H 0.326 -0.345 -3.263
C -0.428 -1.021 -2.854
H 0.564 0.734 -1.095
H -0.349 -1.973 -3.382
H 2.045 0.245 0.745
H 1.349 -2.036 -0.077
H -1.411 -0.601 -3.068
H -2.413 0.284 -1.001
H 2.381 2.590 1.360
H -1.185 -2.357 0.243
H -1.122 1.486 2.300
H -0.098 -0.885 1.246
H -2.109 0.191 1.637
C -1.563 0.959 -0.884
C -1.290 -2.177 -0.827
H -2.296 -1.804 -1.011
C 1.386 2.242 1.082
H 1.504 -0.638 2.992
H 0.668 2.801 1.685
H 1.227 2.500 0.035
C -0.260 0.158 -0.662

Structure: CC(C)[C@H]1CNC[C@@H]1C(C)(C)C

48
C18H25NO3S
H -2.333 -0.488 4.302
C 1.077 0.628 -5.516
H 2.173 -2.591 3.323
C 0.081 0.473 1.484
C -1.426 0.302 1.227
C -0.356 -0.315 3.840
H 0.619 -0.835 -2.052
C -0.725 -0.598 -6.517
C 0.520 0.018 -6.630
H 2.451 -2.190 1.625
C 2.632 -1.864 2.649
O -1.916 1.250 0.295
H 2.520 0.208 2.179
H 0.873 1.114 -3.441
H -0.039 2.627 1.002
H -2.056 1.516 2.880
S 1.082 0.177 -0.037
O -1.594 -0.026 -3.057
H 2.069 -0.662 5.061
H -0.555 1.451 -2.026
C -0.834 0.018 -4.192
H 3.526 0.027 4.367
H -1.172 -1.078 -7.375
H 2.042 1.110 -5.588
O 0.975 2.353 2.721
H -2.916 1.452 -1.443
C -2.263 0.724 -0.967
C 2.440 0.010 4.286
H -0.569 -1.386 -0.888
H 2.072 1.013 4.482
H -1.610 -0.716 0.875
C 0.522 -0.494 2.601
C -1.050 0.493 -1.851
C 0.411 0.633 -4.290
H 0.276 -1.488 2.214
N -1.754 -0.522 3.475
C 2.050 -0.475 2.890
C 0.359 1.944 1.767
C -1.399 -0.601 -5.307
H -2.366 -1.072 -5.201
H -3.256 0.345 2.311
H -0.183 0.672 4.283
C -2.198 0.483 2.525
C -0.056 -0.501 -1.263
H -2.814 -0.217 -0.860
H -0.085 -1.068 4.579
H 3.707 -1.875 2.829
H 1.046 0.020 -7.574

Structure: CC(C)[C@H]1CNC[C@H]2OC[C@H](Oc3ccccc3)CS[C@@]21C=O